Conformers, calculated (isolated molecules, atoms numbered as in the SMILES, hydrogens last, machine-learned potential, ±0.4 kJ/mol)

CC(=O)C/C(O)=C\C(=O)CBr

conformer: shape | energy above the lowest (kJ/mol)
- 1: C1-C2-C4-C5 -169°; C2-C4-C5-O6 -11°; C4-C5-O6-H17 4°; C5-C7-C8-O9 3°; C7-C8-C10-Br11 65°; hydrogen bond O6-H···O3 1.70 Å | 0.0
- 2: C1-C2-C4-C5 162°; C2-C4-C5-O6 23°; C4-C5-O6-H17 -11°; C5-C7-C8-O9 -6°; C7-C8-C10-Br11 -66°; hydrogen bond O6-H···O3 1.72 Å | 0.0
- 3: C1-C2-C4-C5 163°; C2-C4-C5-O6 21°; C4-C5-O6-H17 -9°; C5-C7-C8-O9 -3°; C7-C8-C10-Br11 66°; hydrogen bond O6-H···O3 1.71 Å | 0.3
- 4: C1-C2-C4-C5 159°; C2-C4-C5-O6 109°; C4-C5-O6-H17 -177°; C5-C7-C8-O9 1°; C7-C8-C10-Br11 62° | 8.7

CC(=O)C/C(O)=C\C(=O)CC(F)F

- 1: C1-C2-C4-C5 -168°; C2-C4-C5-O6 -13°; C4-C5-O6-H19 5°; C5-C7-C8-O9 4°; C7-C8-C10-C11 151°; hydrogen bond O6-H···O3 1.70 Å | 0.0
- 2: C1-C2-C4-C5 162°; C2-C4-C5-O6 21°; C4-C5-O6-H19 -10°; C5-C7-C8-O9 -6°; C7-C8-C10-C11 -159°; hydrogen bond O6-H···O3 1.71 Å | 0.0
- 3: C1-C2-C4-C5 -168°; C2-C4-C5-O6 -14°; C4-C5-O6-H19 6°; C5-C7-C8-O9 4°; C7-C8-C10-C11 -147°; hydrogen bond O6-H···O3 1.70 Å | 0.3
- 4: C1-C2-C4-C5 162°; C2-C4-C5-O6 25°; C4-C5-O6-H19 -13°; C5-C7-C8-O9 -2°; C7-C8-C10-C11 162°; hydrogen bond O6-H···O3 1.72 Å | 0.5

CC(=O)C/C(O)=C\C(=O)CC1CCC1

- 1: C1-C2-C4-C5 -153°; C2-C4-C5-O6 -36°; C4-C5-O6-H20 17°; C5-C7-C8-O9 4°; C7-C8-C10-C11 174°; hydrogen bond O6-H···O3 1.76 Å | 0.0
- 2: C1-C2-C4-C5 146°; C2-C4-C5-O6 43°; C4-C5-O6-H20 -19°; C5-C7-C8-O9 -3°; C7-C8-C10-C11 178°; hydrogen bond O6-H···O3 1.79 Å | 0.3
- 3: C1-C2-C4-C5 -167°; C2-C4-C5-O6 -16°; C4-C5-O6-H20 8°; C5-C7-C8-O9 2°; C7-C8-C10-C11 -175°; hydrogen bond O6-H···O3 1.72 Å | 0.3
- 4: C1-C2-C4-C5 155°; C2-C4-C5-O6 34°; C4-C5-O6-H20 -17°; C5-C7-C8-O9 -4°; C7-C8-C10-C11 89°; hydrogen bond O6-H···O3 1.75 Å | 2.3
- 5: C1-C2-C4-C5 -168°; C2-C4-C5-O6 -14°; C4-C5-O6-H20 6°; C5-C7-C8-O9 2°; C7-C8-C10-C11 175°; hydrogen bond O6-H···O3 1.71 Å | 3.4

CC(=O)C/C(O)=C/C(=O)CCc1ccccc1

- 1: C1-C2-C4-C5 35°; C2-C4-C5-O6 65°; C4-C5-O6-H23 -178°; C5-C7-C8-O9 2°; C7-C8-C10-C11 111°; hydrogen bond O6-H···O9 1.64 Å | 0.0
- 2: C1-C2-C4-C5 -38°; C2-C4-C5-O6 91°; C4-C5-O6-H23 -177°; C5-C7-C8-O9 3°; C7-C8-C10-C11 116°; hydrogen bond O6-H···O9 1.62 Å | 0.0
- 3: C1-C2-C4-C5 -89°; C2-C4-C5-O6 81°; C4-C5-O6-H23 -176°; C5-C7-C8-O9 8°; C7-C8-C10-C11 56°; hydrogen bond O6-H···O9 1.64 Å | 3.9
- 4: C1-C2-C4-C5 -80°; C2-C4-C5-O6 77°; C4-C5-O6-H23 -179°; C5-C7-C8-O9 -1°; C7-C8-C10-C11 -125°; hydrogen bond O6-H···O9 1.61 Å | 3.9
- 5: C1-C2-C4-C5 72°; C2-C4-C5-O6 -85°; C4-C5-O6-H23 178°; C5-C7-C8-O9 -1°; C7-C8-C10-C11 -178°; hydrogen bond O6-H···O9 1.64 Å | 5.5

CC(=O)C/C(O)=C/C(=O)CCl

- 1: C1-C2-C4-C5 82°; C2-C4-C5-O6 -74°; C4-C5-O6-H17 179°; C5-C7-C8-O9 0°; C7-C8-C10-Cl11 22°; hydrogen bond O6-H···O9 1.63 Å | 0.0
- 2: C1-C2-C4-C5 -87°; C2-C4-C5-O6 73°; C4-C5-O6-H17 -178°; C5-C7-C8-O9 0°; C7-C8-C10-Cl11 -25°; hydrogen bond O6-H···O9 1.64 Å | 0.1
- 3: C1-C2-C4-C5 83°; C2-C4-C5-O6 -79°; C4-C5-O6-H17 178°; C5-C7-C8-O9 -1°; C7-C8-C10-Cl11 33°; hydrogen bond O6-H···O9 1.64 Å | 0.1
- 4: C1-C2-C4-C5 36°; C2-C4-C5-O6 64°; C4-C5-O6-H17 -180°; C5-C7-C8-O9 0°; C7-C8-C10-Cl11 22°; hydrogen bond O6-H···O9 1.65 Å | 0.4
- 5: C1-C2-C4-C5 40°; C2-C4-C5-O6 64°; C4-C5-O6-H17 -180°; C5-C7-C8-O9 0°; C7-C8-C10-Cl11 6°; hydrogen bond O6-H···O9 1.64 Å | 0.4

CC(=O)C/C(O)=C/C(=O)C[S@@](C)=O

- 1: C1-C2-C4-C5 32°; C2-C4-C5-O6 -107°; C4-C5-O6-H19 177°; C5-C7-C8-O9 -8°; C7-C8-C10-S11 -84°; hydrogen bond O6-H···O9 1.65 Å | 0.0
- 2: C1-C2-C4-C5 -83°; C2-C4-C5-O6 74°; C4-C5-O6-H19 -179°; C5-C7-C8-O9 0°; C7-C8-C10-S11 -73°; hydrogen bond O6-H···O9 1.64 Å | 1.2
- 3: C1-C2-C4-C5 36°; C2-C4-C5-O6 70°; C4-C5-O6-H19 -178°; C5-C7-C8-O9 3°; C7-C8-C10-S11 70°; hydrogen bond O6-H···O9 1.67 Å | 4.2
- 4: C1-C2-C4-C5 -38°; C2-C4-C5-O6 -63°; C4-C5-O6-H19 -179°; C5-C7-C8-O9 0°; C7-C8-C10-S11 63°; hydrogen bond O6-H···O9 1.66 Å | 6.3